Bonds broken and formed, computed (isolated molecules, 298.15 K, bond dissociation enthalpies in kJ/mol, from a machine-learned potential, ±2 kJ/mol)

C=CC(=C)S(C)(=O)=O + CCl -> C + C=CC(=C)S(=O)(=O)CCl
Broken: H-C in C=CC(=C)S(C)(=O)=O 437.2, C-Cl in CCl 349.7
Formed: H-C in C 438.0, C-Cl in C=CC(=C)S(=O)(=O)CCl 344.0
ΔH = 786.9 - 782.0 = 4.9 kJ/mol

CCOC1CC(NO)N1 + Br -> CCBr + ONC1CC(O)N1
Broken: C-O in CCOC1CC(NO)N1 353.4, Br-H in Br 364.7
Formed: C-Br in CCBr 296.5, O-H in ONC1CC(O)N1 438.7
ΔH = 718.1 - 735.2 = -17.1 kJ/mol

CC(=O)c1ncnn1C + CCl -> CC(C)=O + Cn1ncnc1Cl
Broken: C-C in CC(=O)c1ncnn1C 439.2, C-Cl in CCl 349.7
Formed: C-C in CC(C)=O 352.2, C-Cl in Cn1ncnc1Cl 417.6
ΔH = 788.9 - 769.8 = 19.1 kJ/mol